Proton affinities, computed (isolated molecules, 298.15 K, from a machine-learned potential, ±0.5 kcal/mol):

C=CCCCCCOC

{"ion_formed": "C=CCCCCC[OH+]C", "atom": "O", "proton_affinity_kcal_per_mol": 203.7}

C=CCCCCCS(C)(=O)=O

{"ion_formed": "C=CCCCCCS(C)(=O)=[OH+]", "atom": "O", "proton_affinity_kcal_per_mol": 202.2}

CC(=O)CCCCCBr

{"ion_formed": "CC(=[OH+])CCCCCBr", "atom": "O", "proton_affinity_kcal_per_mol": 205.9}

CC(=O)CCCCCC(N)=O

{"ion_formed": "CC(=O)CCCCCC(N)=[OH+]", "atom": "O", "proton_affinity_kcal_per_mol": 226.8}
{"ion_formed": "CC(=[OH+])CCCCCC(N)=O", "atom": "O", "proton_affinity_kcal_per_mol": 221.6}